**Computed enthalpies of homolysis (gas phase, 298.15 K, ±2 kJ/mol)**

CC(C)(CS)C1CC1

bond	radicals formed	enthalpy of homolysis (kJ/mol)
C-C	[CH3] (methyl radical) + C[C](CS)C1CC1	347.9
C-C	C[C](C)C1CC1 + [CH2]S	330.5
C-S	[CH2]C(C)(C)C1CC1 + [SH] (sulfanyl radical)	317.6
C-C	C[C](C)CS + [CH]1CC1	390.8
C-H	[CH2]C(C)(CS)C1CC1 + [H] (hydrogen atom)	425.9
C-H	CC(C)([CH]S)C1CC1 + [H] (hydrogen atom)	394.0
S-H	CC(C)(C[S])C1CC1 + [H] (hydrogen atom)	362.5
C-H	CC(C)(CS)[C]1CC1 + [H] (hydrogen atom)	441.5
C-H	CC(C)(CS)C1[CH]C1 + [H] (hydrogen atom)	453.2

Cc1c[nH]c2cc(C#N)ccc12

bond	radicals formed	enthalpy of homolysis (kJ/mol)
C-C	[CH3] (methyl radical) + N#Cc1ccc2[c]c[nH]c2c1	465.2
C-C	Cc1c[nH]c2c[c]ccc12 + [C]#N	566.8
C-H	[CH2]c1c[nH]c2cc(C#N)ccc12 + [H] (hydrogen atom)	375.6
C-H	Cc1[c][nH]c2cc(C#N)ccc12 + [H] (hydrogen atom)	499.8
N-H	CC1=C[N]c2cc(C#N)ccc21 + [H] (hydrogen atom)	382.7
C-H	Cc1c[nH]c2[c]c(C#N)ccc12 + [H] (hydrogen atom)	481.8
C-H	Cc1c[nH]c2cc(C#N)[c]cc12 + [H] (hydrogen atom)	480.2
C-H	Cc1c[nH]c2cc(C#N)c[c]c12 + [H] (hydrogen atom)	475.4

CC(C)c1ccc(N(C)C)s1

bond	radicals formed	enthalpy of homolysis (kJ/mol)
C-C	[CH3] (methyl radical) + C[CH]c1ccc(N(C)C)s1	305.4
C-C	C[CH]C (isopropyl radical) + CN(C)c1cc[c]s1	443.4
C-N	CC(C)c1cc[c]s1 + C[N]C	409.7
C-N	C[N]c1ccc(C(C)C)s1 + [CH3] (methyl radical)	252.9
C-H	[CH2]C(C)c1ccc(N(C)C)s1 + [H] (hydrogen atom)	425.7
C-H	C[C](C)c1ccc(N(C)C)s1 + [H] (hydrogen atom)	341.7
C-H	CC(C)c1[c]cc(N(C)C)s1 + [H] (hydrogen atom)	479.1
C-H	CC(C)c1c[c]c(N(C)C)s1 + [H] (hydrogen atom)	482.8
C-H	[CH2]N(C)c1ccc(C(C)C)s1 + [H] (hydrogen atom)	378.8